**Computed bond lengths and angles of C#Cc1ccnc2ccccc12 (gas phase, atoms numbered as in the SMILES, hydrogens last)**

bond: length (Å)
C1#C2: 1.207
C2-C3: 1.429
C3:C4: 1.376
C4:C5: 1.410
C5:N6: 1.313
N6:C7: 1.364
C7:C8: 1.416
C8:C9: 1.370
C9:C10: 1.413
C10:C11: 1.371
C11:C12: 1.415
C12:C3: 1.425
C12:C7: 1.417
C1-H13: 1.062
C4-H14: 1.080
C5-H15: 1.083
C8-H16: 1.080
C9-H17: 1.081
C10-H18: 1.081
C11-H19: 1.081

angle: value (degrees)
C1-C2-C3: 179.8
C2-C3-C4: 120.8
C2-C3-C12: 120.8
C4-C3-C12: 118.4
C3-C4-C5: 119.2
C4-C5-N6: 124.4
C5-N6-C7: 117.3
N6-C7-C8: 117.7
N6-C7-C12: 123.2
C8-C7-C12: 119.1
C7-C8-C9: 120.4
C8-C9-C10: 120.4
C9-C10-C11: 120.5
C10-C11-C12: 120.2